# Bond lengths and angles of OCc1cccc2ccc(-c3ccccc3)cc12 (calculated, isolated molecules, atoms numbered as in the SMILES, hydrogens last)

bond: length (Å)
- O1-C2: 1.424
- C2-C3: 1.503
- C3:C4: 1.374
- C4:C5: 1.413
- C5:C6: 1.369
- C6:C7: 1.417
- C7:C8: 1.416
- C8:C9: 1.369
- C9:C10: 1.418
- C10-C11: 1.479
- C11:C12: 1.398
- C12:C13: 1.390
- C13:C14: 1.391
- C14:C15: 1.391
- C15:C16: 1.389
- C10:C17: 1.378
- C17:C18: 1.416
- C18:C3: 1.429
- C18:C7: 1.419
- C16:C11: 1.398

angle: value (degrees)
- O1-C2-C3: 113.0
- C2-C3-C4: 119.7
- C2-C3-C18: 120.8
- C4-C3-C18: 119.4
- C3-C4-C5: 121.5
- C4-C5-C6: 119.9
- C5-C6-C7: 120.5
- C6-C7-C8: 121.5
- C6-C7-C18: 119.6
- C8-C7-C18: 118.9
- C7-C8-C9: 120.9
- C8-C9-C10: 120.8
- C9-C10-C11: 120.3
- C9-C10-C17: 119.0